**Computed proton affinities (isolated molecules, 298.15 K, from a machine-learned potential, ±0.02 eV)**

CC(=O)NC(CO)CO:

| ion formed | atom | proton affinity (eV) |
| --- | --- | --- |
| CC(=[OH+])NC(CO)CO | O | 9.666 |

COC(=O)CNC[N+](=O)[O-]:

| ion formed | atom | proton affinity (eV) |
| --- | --- | --- |
| COC(=[OH+])CNC[N+](=O)[O-] | O | 8.914 |
| COC(=O)C[NH2+]C[N+](=O)[O-] | N | 8.883 |

CC#CC1OC1C1CCC1:

| ion formed | atom | proton affinity (eV) |
| --- | --- | --- |
| CC#CC1[OH+]C1C1CCC1 | O | 8.681 |

C#Cc1cccc(C(=O)CC#N)c1:

| ion formed | atom | proton affinity (eV) |
| --- | --- | --- |
| C#Cc1cccc(C(=[OH+])CC#N)c1 | O | 8.492 |
| C#Cc1cccc(C(=O)CC#[NH+])c1 | N | 8.322 |

O=C(OC12CCCCC1CCCN2)c1cnc[nH]1:

| ion formed | atom | proton affinity (eV) |
| --- | --- | --- |
| O=C(OC12CCCCC1CCC[NH2+]2)c1cnc[nH]1 | N | 9.939 |
| O=C(OC12CCCCC1CCCN2)c1c[nH+]c[nH]1 | N | 9.854 |

CN(C)CC(Br)S(C)=O:

| ion formed | atom | proton affinity (eV) |
| --- | --- | --- |
| C[NH+](C)CC(Br)S(C)=O | N | 10.179 |

O=C(CC1CC1)NCF:

| ion formed | atom | proton affinity (eV) |
| --- | --- | --- |
| [OH+]=C(CC1CC1)NCF | O | 9.187 |

C=CC(SC=Cc1cccs1)C(=C)C:

| ion formed | atom | proton affinity (eV) |
| --- | --- | --- |
| C=CC([SH+]C=Cc1cccs1)C(=C)C | S | 9.023 |

FCC1CSCS1:

| ion formed | atom | proton affinity (eV) |
| --- | --- | --- |
| FCC1C[SH+]CS1 | S | 8.513 |
| FCC1CSC[SH+]1 | S | 8.430 |

CC1CCN(S(C)(=O)=O)C1:

| ion formed | atom | proton affinity (eV) |
| --- | --- | --- |
| CC1CCN(S(C)(=O)=[OH+])C1 | O | 8.684 |

CC(C)(C)c1ccccc1OC12CCCCC13NCCC3NCC2:

| ion formed | atom | proton affinity (eV) |
| --- | --- | --- |
| CC(C)(C)c1ccccc1OC12CCCCC13[NH2+]CCC3NCC2 | N | 10.506 |
| CC(C)(C)c1ccccc1OC12CCCCC13NCCC3[NH2+]CC2 | N | 10.280 |